**Bond dissociation enthalpy by substituent, calculated (gas phase, 298.15 K, ±3 kJ/mol)**

substituent: molecule, product, bond dissociation enthalpy (kJ/mol)
- ethyl: CCC(NC(C)=O)NC(=O)c1ccccc1, CCC(NC(C)=O)NC(=O)c1[c]cccc1 + [H], 466
- bromo: CC(=O)NC(Br)NC(=O)c1ccccc1, CC(=O)NC(Br)NC(=O)c1[c]cccc1 + [H], 467
- methoxycarbonyl: COC(=O)C(NC(C)=O)NC(=O)c1ccccc1, COC(=O)C(NC(C)=O)NC(=O)c1[c]cccc1 + [H], 466
- hydroxy: CC(=O)NC(O)NC(=O)c1ccccc1, CC(=O)NC(O)NC(=O)c1[c]cccc1 + [H], 466
- cyclopropyl: CC(=O)NC(NC(=O)c1ccccc1)C1CC1, CC(=O)NC(NC(=O)c1[c]cccc1)C1CC1 + [H], 480
- mercapto: CC(=O)NC(S)NC(=O)c1ccccc1, CC(=O)NC(S)NC(=O)c1[c]cccc1 + [H], 466
- acetyl: CC(=O)NC(NC(=O)c1ccccc1)C(C)=O, CC(=O)NC(NC(=O)c1[c]cccc1)C(C)=O + [H], 466
- nitro: CC(=O)NC(NC(=O)c1ccccc1)[N+](=O)[O-], CC(=O)NC(NC(=O)c1[c]cccc1)[N+](=O)[O-] + [H], 465
- fluoro: CC(=O)NC(F)NC(=O)c1ccccc1, CC(=O)NC(F)NC(=O)c1[c]cccc1 + [H], 465
- carboxy: CC(=O)NC(NC(=O)c1ccccc1)C(=O)O, CC(=O)NC(NC(=O)c1[c]cccc1)C(=O)O + [H], 466
- isopropyl: CC(=O)NC(NC(=O)c1ccccc1)C(C)C, CC(=O)NC(NC(=O)c1[c]cccc1)C(C)C + [H], 466
- amino: CC(=O)NC(N)NC(=O)c1ccccc1, CC(=O)NC(N)NC(=O)c1[c]cccc1 + [H], 466
- methyl: CC(=O)NC(C)NC(=O)c1ccccc1, CC(=O)NC(C)NC(=O)c1[c]cccc1 + [H], 466
- aminomethyl: CC(=O)NC(CN)NC(=O)c1ccccc1, CC(=O)NC(CN)NC(=O)c1[c]cccc1 + [H], 457
- methoxy: COC(NC(C)=O)NC(=O)c1ccccc1, COC(NC(C)=O)NC(=O)c1[c]cccc1 + [H], 468
- chloro: CC(=O)NC(Cl)NC(=O)c1ccccc1, CC(=O)NC(Cl)NC(=O)c1[c]cccc1 + [H], 467
- trifluoromethyl: CC(=O)NC(NC(=O)c1ccccc1)C(F)(F)F, CC(=O)NC(NC(=O)c1[c]cccc1)C(F)(F)F + [H], 467
- cyano: CC(=O)NC(C#N)NC(=O)c1ccccc1, CC(=O)NC(C#N)NC(=O)c1[c]cccc1 + [H], 466
- formyl: CC(=O)NC(C=O)NC(=O)c1ccccc1, CC(=O)NC(C=O)NC(=O)c1[c]cccc1 + [H], 467
- ethynyl: C#CC(NC(C)=O)NC(=O)c1ccccc1, C#CC(NC(C)=O)NC(=O)c1[c]cccc1 + [H], 467
- acetamido: CC(=O)NC(NC(C)=O)NC(=O)c1ccccc1, CC(=O)NC(NC(C)=O)NC(=O)c1[c]cccc1 + [H], 466
- methylthio: CSC(NC(C)=O)NC(=O)c1ccccc1, CSC(NC(C)=O)NC(=O)c1[c]cccc1 + [H], 466
- methylsulfonyl: CC(=O)NC(NC(=O)c1ccccc1)S(C)(=O)=O, CC(=O)NC(NC(=O)c1[c]cccc1)S(C)(=O)=O + [H], 468
- vinyl: C=CC(NC(C)=O)NC(=O)c1ccccc1, C=CC(NC(C)=O)NC(=O)c1[c]cccc1 + [H], 465
- tert-butyl: CC(=O)NC(NC(=O)c1ccccc1)C(C)(C)C, CC(=O)NC(NC(=O)c1[c]cccc1)C(C)(C)C + [H], 462
- acetoxy: CC(=O)NC(NC(=O)c1ccccc1)OC(C)=O, CC(=O)NC(NC(=O)c1[c]cccc1)OC(C)=O + [H], 465
- hydroxymethyl: CC(=O)NC(CO)NC(=O)c1ccccc1, CC(=O)NC(CO)NC(=O)c1[c]cccc1 + [H], 480
- dimethylamino: CC(=O)NC(NC(=O)c1ccccc1)N(C)C, CC(=O)NC(NC(=O)c1[c]cccc1)N(C)C + [H], 468
- H: CC(=O)NCNC(=O)c1ccccc1, CC(=O)NCNC(=O)c1[c]cccc1 + [H], 466
- carbamoyl: CC(=O)NC(NC(=O)c1ccccc1)C(N)=O, CC(=O)NC(NC(=O)c1[c]cccc1)C(N)=O + [H], 466